**Computed bond strengths (isolated molecules, 298.15 K, ±1.9 kJ/mol)**

ONC1CCCCS1

bond: radicals formed, bond dissociation enthalpy (kJ/mol)
N-O: [OH] + [NH]C1CCCCS1, 252.0
C-N: [NH]O + [CH]1CCCCS1, 264.3
O-H: [O]NC1CCCCS1 + [H], 305.3
N-H: O[N]C1CCCCS1 + [H], 340.2
C-H: ON[C]1CCCCS1 + [H], 369.6
C-H: ONC1[CH]CCCS1 + [H], 406.0
C-H: ONC1C[CH]CCS1 + [H], 410.4
C-H: ONC1CC[CH]CS1 + [H], 406.7
C-H: ONC1CCC[CH]S1 + [H], 385.7

ONC1CCCCSC1

N-O: [OH] + [NH]C1CCCCSC1, 271.0
C-N: [NH]O + [CH]1CCCCSC1, 290.5
O-H: [O]NC1CCCCSC1 + [H], 316.2
N-H: O[N]C1CCCCSC1 + [H], 345.2
C-H: ON[C]1CCCCSC1 + [H], 390.0
C-H: ONC1[CH]CCCSC1 + [H], 404.6
C-H: ONC1C[CH]CCSC1 + [H], 410.7
C-H: ONC1CC[CH]CSC1 + [H], 407.5
C-H: ONC1CCC[CH]SC1 + [H], 397.8
C-H: ONC1[CH]SCCCC1 + [H], 388.6

ONC1CCCNC1

N-O: [OH] + [NH]C1CCCNC1, 263.6
C-N: [NH]O + [CH]1CCCNC1, 299.2
O-H: [O]NC1CCCNC1 + [H], 313.3
N-H: O[N]C1CCCNC1 + [H], 338.9
C-H: ON[C]1CCCNC1 + [H], 395.7
C-H: ONC1[CH]CCNC1 + [H], 414.2
C-H: ONC1C[CH]CNC1 + [H], 413.8
C-H: ONC1CC[CH]NC1 + [H], 386.7
N-H: ONC1CCC[N]C1 + [H], 397.9
C-H: ONC1[CH]NCCC1 + [H], 391.0